Calculated conformers (gas phase, atoms numbered as in the SMILES, hydrogens last, from a machine-learned potential, ±0.004 eV)

C[S@@](=O)/C=C/CO

conformer  shape                                                     ΔE (eV)
1          C1-S2-C4-C5 -118°; C4-C5-C6-O7 -2°; C5-C6-O7-H15 177°     0.000
2          C1-S2-C4-C5 -117°; C4-C5-C6-O7 4°; C5-C6-O7-H15 71°       0.005
3          C1-S2-C4-C5 123°; C4-C5-C6-O7 -3°; C5-C6-O7-H15 -68°      0.076
4          C1-S2-C4-C5 -117°; C4-C5-C6-O7 -126°; C5-C6-O7-H15 -168°  0.090
5          C1-S2-C4-C5 120°; C4-C5-C6-O7 2°; C5-C6-O7-H15 -176°      0.095

CC(C)C1=C[C@@H](C(C)(C)C)C1

conformer  shape                              ΔE (eV)
1          C1-C2-C4-C5 0°; C5-C6-C7-C8 169°   0.000
2          C1-C2-C4-C5 -3°; C5-C6-C7-C8 46°   0.005
3          C1-C2-C4-C5 121°; C5-C6-C7-C8 48°  0.018